Computed conformers of N[C@]1(Cl)CC(Cl)(Cl)N(C(F)F)C[C@H]1NC[C@@]1(C(F)(F)F)CCO1 (isolated molecules, atoms numbered as in the SMILES, hydrogens last, from a machine-learned potential, ±0.4 kJ/mol)

{"conformer": "1", "shape": "H24-N1-C2-Cl3 -70°; C5-N8-C9-F10 -152°; C12-C13-N14-C15 -63°; C13-N14-C15-C16 -72°; N14-C15-C16-C17 -53°; N1 on C2 equatorial; Cl3 on C2 axial; Cl6 on C5 equatorial; Cl7 on C5 axial; C9 on N8 equatorial; N14 on C13 equatorial", "relative_energy_kj_per_mol": 0.0}
{"conformer": "2", "shape": "H24-N1-C2-Cl3 178°; C5-N8-C9-F10 91°; C12-C13-N14-C15 -163°; C13-N14-C15-C16 164°; N14-C15-C16-C17 175°; N1 on C2 equatorial; Cl3 on C2 axial; Cl6 on C5 axial; Cl7 on C5 equatorial; C9 on N8 equatorial; N14 on C13 equatorial", "relative_energy_kj_per_mol": 13.3}
{"conformer": "3", "shape": "H24-N1-C2-Cl3 55°; C5-N8-C9-F10 93°; C12-C13-N14-C15 30°; C13-N14-C15-C16 168°; N14-C15-C16-C17 -72°; N1 on C2 equatorial; Cl3 on C2 axial; Cl6 on C5 axial; Cl7 on C5 equatorial; C9 on N8 equatorial; N14 on C13 equatorial", "relative_energy_kj_per_mol": 16.1}
{"conformer": "4", "shape": "H24-N1-C2-Cl3 -62°; C5-N8-C9-F10 -83°; C12-C13-N14-C15 -98°; C13-N14-C15-C16 70°; N14-C15-C16-C17 63°", "relative_energy_kj_per_mol": 17.3}
{"conformer": "5", "shape": "H24-N1-C2-Cl3 73°; C5-N8-C9-F10 -152°; C12-C13-N14-C15 -165°; C13-N14-C15-C16 56°; N14-C15-C16-C17 53°; N1 on C2 equatorial; Cl3 on C2 axial; Cl6 on C5 equatorial; Cl7 on C5 axial; C9 on N8 equatorial; N14 on C13 equatorial; hydrogen bond N1-H···O23 2.21 Å", "relative_energy_kj_per_mol": 22.4}